## Computed proton affinities (isolated molecules, 298.15 K, machine-learned potential, ±0.6 kcal/mol)

### C=CC(CC(C=C)c1ccc(N)cc1)C(=O)O

ion formed: atom | proton affinity (kcal/mol)
C=CC(CC(C=C)c1ccc([NH3+])cc1)C(=O)O: N | 213.4
C=CC(CC(C=C)c1ccc(N)cc1)C(O)=[OH+]: O | 205.8

### CC(C)(C)COC(=O)NCc1ccccc1

CC(C)(C)COC(=[OH+])NCc1ccccc1: O | 215.9
CC(C)(C)C[OH+]C(=O)NCc1ccccc1: O | 188.3

### COCC(C)(C)F

C[OH+]CC(C)(C)F: O | 195.3

### CCNc1cccc(OC(C)=O)c1

CC[NH2+]c1cccc(OC(C)=O)c1: N | 221.6
CCNc1cccc(OC(C)=[OH+])c1: O | 207.3
CCNc1cccc([OH+]C(C)=O)c1: O | 187.6

### C#CCOC(=O)C(O)Cc1ccccc1

C#CCOC(=[OH+])C(O)Cc1ccccc1: O | 204.4
C#CCOC(=O)C([OH2+])Cc1ccccc1: O | 198.9
C#CC[OH+]C(=O)C(O)Cc1ccccc1: O | 187.3